Computed reaction enthalpies from bond strengths (gas phase, 298.15 K, bond dissociation enthalpies in kJ/mol, from a machine-learned potential, ±2 kJ/mol):

CC[N+](C)(C)[O-] + Cl (hydrogen chloride) → CCl (chloromethane) + C[N+](C)(C)[O-]; broken C-C in CC[N+](C)(C)[O-] 381, Cl-H in Cl (hydrogen chloride) 431; formed C-Cl in CCl (chloromethane) 350, C-H in C[N+](C)(C)[O-] 424; ΔH 812 - 774 = 38 kJ/mol

COCC[N+](C)(C)[O-] + ClCl (chlorine) → Cl (hydrogen chloride) + C[N+](C)([O-])CCOCCl; broken H-C in COCC[N+](C)(C)[O-] 403, Cl-Cl in ClCl (chlorine) 242; formed H-Cl in Cl (hydrogen chloride) 431, C-Cl in C[N+](C)([O-])CCOCCl 349; ΔH 645 - 780 = -135 kJ/mol